**Calculated isomers of C10H15FO (gas phase, 298.15 K, machine-learned potential, ±0.9 kJ/mol)**

isomer	ΔH relative to the lowest isomer listed (kJ/mol)
C=CO[C@H](/C=C/C1CCC1)CF	0.0
C=CO[C@H](/C=C\C1CCC1)CF	3.0